**Reaction enthalpies from bond strengths, computed (isolated molecules, 298.15 K, bond dissociation enthalpies in kcal/mol, ±0.5 kcal/mol)**

OCC(O)C(O)B(O)O + N (ammonia) -> NC(O)B(O)O + OCCO (ethylene glycol)
Broken: C-C in OCC(O)C(O)B(O)O 75.0, N-H in N (ammonia) 107.2
Formed: C-N in NC(O)B(O)O 77.0, C-H in OCCO (ethylene glycol) 94.3
ΔH = 182.2 - 171.3 = 10.9 kcal/mol

O=C(Cc1ccc([N+](=O)[O-])cc1)CC(O)Cl + S (hydrogen sulfide) -> O=[N+]([O-])c1ccc(CS)cc1 + O=CCC(O)Cl
Broken: C-C in O=C(Cc1ccc([N+](=O)[O-])cc1)CC(O)Cl 72.9, S-H in S (hydrogen sulfide) 90.9
Formed: C-S in O=[N+]([O-])c1ccc(CS)cc1 61.4, C-H in O=CCC(O)Cl 90.4
ΔH = 163.8 - 151.8 = 12.0 kcal/mol

O=C(O)n1cnnc1 + ClCl (chlorine) -> O=C(O)n1cnnc1Cl + Cl (hydrogen chloride)
Broken: C-H in O=C(O)n1cnnc1 119.6, Cl-Cl in ClCl (chlorine) 57.8
Formed: C-Cl in O=C(O)n1cnnc1Cl 96.7, H-Cl in Cl (hydrogen chloride) 103.0
ΔH = 177.4 - 199.7 = -22.3 kcal/mol